Bonds broken and formed (computed, isolated molecules, 298.15 K, bond dissociation enthalpies in kcal/mol, from a machine-learned potential, ±0.5 kcal/mol):

O=P(O)(O)OP(=O)(O)OCBr + ammonia (N) -> NCOP(=O)(O)OP(=O)(O)O + hydrogen bromide (Br)
Broken: C-Br in O=P(O)(O)OP(=O)(O)OCBr 71.7, N-H in ammonia (N) 107.2
Formed: C-N in NCOP(=O)(O)OP(=O)(O)O 98.2, Br-H in hydrogen bromide (Br) 87.2
ΔH = 178.9 - 185.4 = -6.5 kcal/mol